Bonds broken and formed, calculated (isolated molecules, 298.15 K, bond dissociation enthalpies in kJ/mol, machine-learned potential, ±2 kJ/mol)

CC(C)OC1(F)CO1 + O → CO + CCOC1(F)CO1: ΔH 75.7 kJ/mol
  broken: C-C in CC(C)OC1(F)CO1 374.7, O-H in O 496.4
  formed: C-O in CO 384.1, C-H in CCOC1(F)CO1 411.3

CC(C)ONC1CCC1 + S → CS + CCONC1CCC1: ΔH 36.7 kJ/mol
  broken: C-C in CC(C)ONC1CCC1 367.6, S-H in S 380.5
  formed: C-S in CS 311.1, C-H in CCONC1CCC1 400.3